Conformers of C=CC[C@H]1O[C@H]1OC, computed (gas phase, atoms numbered as in the SMILES, hydrogens last, ±0.1 kcal/mol):

conformer: shape, ΔE (kcal/mol)
1: C1-C2-C3-C4 -115°; C2-C3-C4-O5 -157°; O5-C6-O7-C8 -78°, 0.00
2: C1-C2-C3-C4 120°; C2-C3-C4-O5 71°; O5-C6-O7-C8 -79°, 0.18
3: C1-C2-C3-C4 -10°; C2-C3-C4-O5 77°; O5-C6-O7-C8 -78°, 0.52
4: C1-C2-C3-C4 114°; C2-C3-C4-O5 -169°; O5-C6-O7-C8 -79°, 0.63
5: C1-C2-C3-C4 -120°; C2-C3-C4-O5 79°; O5-C6-O7-C8 -78°, 0.81